Bonds broken and formed (computed, isolated molecules, 298.15 K, bond dissociation enthalpies in kJ/mol, ±2 kJ/mol)

COC(O)C(=O)OCBr + hydrogen peroxide (OO) → O=C(OCBr)C(O)O + methyl hydroperoxide (COO): ΔH -15.2 kJ/mol
  broken: C-O in COC(O)C(=O)OCBr 310.2, O-O in hydrogen peroxide (OO) 209.5
  formed: C-O in O=C(OCBr)C(O)O 350.6, O-O in methyl hydroperoxide (COO) 184.3

COC(O)C(=O)OCC(C)=O + hydrogen chloride (Cl) → CC(=O)COC(=O)C(O)Cl + methanol (CO): ΔH 20.6 kJ/mol
  broken: C-O in COC(O)C(=O)OCC(C)=O 317.8, Cl-H in hydrogen chloride (Cl) 431.1
  formed: C-Cl in CC(=O)COC(=O)C(O)Cl 290.2, O-H in methanol (CO) 438.1